Computed conformers (isolated molecules, atoms numbered as in the SMILES, hydrogens last, ±0.1 kcal/mol):

CC(C)(C)/C(=N/O/C=N\O)[C@@H]1O[C@](S)(C(=O)O)[C@H]1F:

{"conformer": "1", "shape": "C1-C2-C5-N6 -118°; C5-N6-O7-C8 179°; N6-O7-C8-N9 -179°; C8-N9-O10-H30 180°; C2-C5-C11-O12 -13°", "energy_above_the_lowest_kcal_per_mol": 0.00}
{"conformer": "2", "shape": "C1-C2-C5-N6 6°; C5-N6-O7-C8 -176°; N6-O7-C8-N9 168°; C8-N9-O10-H30 177°; C2-C5-C11-O12 -145°; hydrogen bond O17-H···O10 2.17 Å; hydrogen bond O17-H···O12 2.11 Å", "energy_above_the_lowest_kcal_per_mol": 2.47}
{"conformer": "3", "shape": "C1-C2-C5-N6 124°; C5-N6-O7-C8 179°; N6-O7-C8-N9 -178°; C8-N9-O10-H30 -180°; C2-C5-C11-O12 -1°; hydrogen bond O17-H···O12 2.09 Å", "energy_above_the_lowest_kcal_per_mol": 2.54}
{"conformer": "4", "shape": "C1-C2-C5-N6 120°; C5-N6-O7-C8 -178°; N6-O7-C8-N9 175°; C8-N9-O10-H30 -171°; C2-C5-C11-O12 -123°", "energy_above_the_lowest_kcal_per_mol": 2.88}
{"conformer": "5", "shape": "C1-C2-C5-N6 127°; C5-N6-O7-C8 -155°; N6-O7-C8-N9 62°; C8-N9-O10-H30 178°; C2-C5-C11-O12 -15°", "energy_above_the_lowest_kcal_per_mol": 3.51}

CC(C)(C)/C(=N/c1ccoc1C(=O)O)[C@@H]1CCNC1:

{"conformer": "1", "shape": "C1-C2-C5-N6 122°; C5-N6-C7-C8 97°; O10-C11-C12-O13 -176°; C11-C12-O14-H31 -180°; C2-C5-C15-C16 -125°", "energy_above_the_lowest_kcal_per_mol": 0.00}
{"conformer": "2", "shape": "C1-C2-C5-N6 15°; C5-N6-C7-C8 116°; O10-C11-C12-O13 -174°; C11-C12-O14-H31 -179°; C2-C5-C15-C16 85°", "energy_above_the_lowest_kcal_per_mol": 1.34}
{"conformer": "3", "shape": "C1-C2-C5-N6 123°; C5-N6-C7-C8 95°; O10-C11-C12-O13 -1°; C11-C12-O14-H31 -179°; C2-C5-C15-C16 -125°", "energy_above_the_lowest_kcal_per_mol": 1.42}
{"conformer": "4", "shape": "C1-C2-C5-N6 -84°; C5-N6-C7-C8 104°; O10-C11-C12-O13 -178°; C11-C12-O14-H31 180°; C2-C5-C15-C16 -76°", "energy_above_the_lowest_kcal_per_mol": 2.90}
{"conformer": "5", "shape": "C1-C2-C5-N6 93°; C5-N6-C7-C8 101°; O10-C11-C12-O13 -1°; C11-C12-O14-H31 -179°; C2-C5-C15-C16 45°", "energy_above_the_lowest_kcal_per_mol": 2.93}

CC(C)(C)/C(=N/c1nnc(O)o1)c1cncnn1:

{"conformer": "1", "shape": "C1-C2-C5-N6 120°; C5-N6-C7-N8 36°; N9-C10-O11-H28 -2°; C2-C5-C13-C14 89°", "energy_above_the_lowest_kcal_per_mol": 0.00}
{"conformer": "2", "shape": "C1-C2-C5-N6 -141°; C5-N6-C7-N8 32°; N9-C10-O11-H28 -1°; C2-C5-C13-C14 -119°", "energy_above_the_lowest_kcal_per_mol": 0.44}
{"conformer": "3", "shape": "C1-C2-C5-N6 143°; C5-N6-C7-N8 -20°; N9-C10-O11-H28 -178°; C2-C5-C13-C14 113°", "energy_above_the_lowest_kcal_per_mol": 3.13}

CC(C)(C)/C(=N\c1nnc(O)o1)c1cncnn1:

{"conformer": "1", "shape": "C1-C2-C5-N6 30°; C5-N6-C7-N8 58°; N9-C10-O11-H28 0°; C2-C5-C13-C14 140°", "energy_above_the_lowest_kcal_per_mol": 0.00}
{"conformer": "2", "shape": "C1-C2-C5-N6 -24°; C5-N6-C7-N8 114°; N9-C10-O11-H28 1°; C2-C5-C13-C14 -144°", "energy_above_the_lowest_kcal_per_mol": 1.16}
{"conformer": "3", "shape": "C1-C2-C5-N6 92°; C5-N6-C7-N8 -60°; N9-C10-O11-H28 -176°; C2-C5-C13-C14 -140°", "energy_above_the_lowest_kcal_per_mol": 2.77}

CC(C)(C)/C(=N/c1nnn[nH]1)c1nn[nH]n1:

{"conformer": "1", "shape": "C1-C2-C5-N6 132°; C5-N6-C7-N8 -46°; C2-C5-C12-N13 121°", "energy_above_the_lowest_kcal_per_mol": 0.00}
{"conformer": "2", "shape": "C1-C2-C5-N6 -14°; C5-N6-C7-N8 50°; C2-C5-C12-N13 49°", "energy_above_the_lowest_kcal_per_mol": 0.09}

CC(C)(C)C(=O)[C@@]1(C)[C@@H](B(O)O)CCC[C@@H]1Br:

{"conformer": "1", "shape": "C1-C2-C5-O6 43°; C2-C5-C7-C8 -35°; C7-C9-B10-O11 177°; C9-B10-O11-H31 179°; C9-B10-O12-H32 -6°; C5 on C7 equatorial; C8 on C7 axial; B10 on C9 axial; Br17 on C16 equatorial; hydrogen bond O12-H···O6 1.83 Å", "energy_above_the_lowest_kcal_per_mol": 0.00}
{"conformer": "2", "shape": "C1-C2-C5-O6 107°; C2-C5-C7-C8 -15°; C7-C9-B10-O11 -102°; C9-B10-O11-H31 178°; C9-B10-O12-H32 -179°; C5 on C7 equatorial; C8 on C7 axial; B10 on C9 axial; Br17 on C16 equatorial", "energy_above_the_lowest_kcal_per_mol": 2.76}
{"conformer": "3", "shape": "C1-C2-C5-O6 84°; C2-C5-C7-C8 129°; C7-C9-B10-O11 97°; C9-B10-O11-H31 177°; C9-B10-O12-H32 4°; C5 on C7 equatorial; C8 on C7 axial; B10 on C9 axial; Br17 on C16 equatorial", "energy_above_the_lowest_kcal_per_mol": 4.38}